Reaction enthalpies from bond strengths (calculated, gas phase, 298.15 K, bond dissociation enthalpies in kJ/mol, from a machine-learned potential, ±2 kJ/mol)

C=C(C)C=C=CS(C)(=O)=O + hydrogen chloride, Cl → C=C(C)Cl + C=C=CS(C)(=O)=O: ΔH 51 kJ/mol
  broken: C-C in C=C(C)C=C=CS(C)(=O)=O 394, Cl-H in hydrogen chloride, Cl 431
  formed: C-Cl in C=C(C)Cl 393, C-H in C=C=CS(C)(=O)=O 381